Calculated bond lengths and angles of CCCC(N)N (gas phase, atoms numbered as in the SMILES, hydrogens last)

bond: length (Å)
C1-C2: 1.522
C2-C3: 1.520
C3-C4: 1.520
C4-N5: 1.450
C4-N6: 1.466

angle: value (degrees)
C1-C2-C3: 112.2
C2-C3-C4: 113.5
C3-C4-N5: 110.0
C3-C4-N6: 108.5
N5-C4-N6: 111.2